Calculated positions (Å) and forces (eV/Å, ±0.009), distorted molecules. Atoms in the order of the SMILES, hydrogens last

**CS[C@@H]1C[C@H]1[SiH3]**

Energy above the relaxed shape: 0.159 eV

{"atoms": ["C", "S", "C", "C", "C", "Si", "H", "H", "H", "H", "H", "H", "H", "H", "H", "H"],
 "positions": [[-2.34, -1.193, 0.149], [-1.613, -0.194, 1.519], [0.065, -0.145, 0.914], [0.798, 1.144, 1.207], [0.401, 0.8, -0.262], [1.713, 0.268, -1.443], [-1.872, -2.176, 0.105], [-2.232, -0.681, -0.8], [-3.393, -1.278, 0.404], [0.634, -1.052, 0.994], [1.887, 1.07, 1.428], [0.304, 1.944, 1.654], [-0.466, 1.351, -0.591], [2.387, 1.399, -2.054], [1.068, -0.556, -2.531], [2.668, -0.603, -0.76]],
 "forces": [[0.135, 0.349, 0.756], [0.14, -0.584, -0.92], [-0.05, 1.36, 0.018], [1.74, -1.717, -1.636], [0.069, -0.274, 1.608], [-0.909, -0.572, -0.579], [-0.086, 0.077, 0.056], [0.056, 0.108, -0.042], [-0.055, -0.164, -0.12], [0.088, -0.301, 0.05], [-1.027, 0.035, -0.05], [-0.845, 1.003, 0.703], [-0.039, 0.087, -0.229], [0.277, 0.345, -0.161], [0.281, 0.308, 0.303], [0.224, -0.061, 0.241]]}

**C=C/C=C(/CC=C)C(=O)CC(C)=O**

Energy above the relaxed shape: 2.760 eV

{"atoms": ["C", "C", "C", "C", "C", "C", "C", "C", "O", "C", "C", "C", "O", "H", "H", "H", "H", "H", "H", "H", "H", "H", "H", "H", "H", "H", "H"],
 "positions": [[-0.018, -3.685, 1.946], [-0.143, -2.615, 1.399], [0.073, -1.306, 1.461], [-0.129, -0.17, 0.758], [0.375, 1.151, 1.29], [-0.744, 2.096, 1.622], [-0.835, 3.344, 1.164], [-0.819, -0.187, -0.565], [-1.629, -1.037, -0.88], [-0.427, 0.89, -1.572], [0.976, 0.607, -2.092], [1.089, -0.487, -3.117], [1.935, 1.227, -1.689], [0.486, -3.519, 2.889], [-0.292, -4.7, 1.699], [-0.821, -2.843, 0.192], [0.614, -1.205, 2.398], [1.058, 1.619, 0.579], [0.949, 0.946, 2.197], [-1.514, 1.712, 2.282], [-1.658, 3.987, 1.442], [-0.08, 3.756, 0.505], [-0.439, 1.875, -1.114], [-1.148, 0.834, -2.384], [0.509, -1.357, -2.808], [2.13, -0.751, -3.269], [0.659, -0.133, -4.055]],
 "forces": [[2.376, -6.85, 6.591], [-6.639, 1.993, -13.249], [2.096, 4.084, 2.851], [-0.232, -0.38, -0.269], [0.064, -0.058, 0.108], [-0.017, 0.009, -0.034], [0.002, 0.005, -0.015], [-0.136, -0.071, -0.118], [0.029, 0.106, 0.079], [0.087, -0.001, 0.017], [-0.006, 0.022, -0.041], [-0.017, -0.008, 0.039], [0.002, -0.004, 0.019], [0.277, -0.972, 0.932], [-0.08, 0.359, -0.357], [1.797, 0.658, 3.066], [0.467, 1.182, 0.448], [-0.02, -0.022, -0.025], [-0.026, -0.003, -0.034], [-0.014, -0.007, 0.013], [0.016, -0.006, 0.007], [-0.012, -0.015, 0.013], [-0.006, -0.012, -0.008], [-0.017, -0.008, -0.011], [0.001, -0.002, -0.003], [0.012, 0.003, -0.006], [-0.005, -0.002, -0.011]]}